**Isomers (computed, gas phase, 298.15 K, ±1.7 kJ/mol)**

C5H7FS

isomer	relative enthalpy (kJ/mol)
CS/C=C\C=C/F	0
C=CCC(=S)CF	13
CC#CCSCF	63
FCC=C=CCS	64
CSCC#CCF	81

C8H12N2S

isomer	relative enthalpy (kJ/mol)
CN(C)CC(=N)c1cccs1	0
C=C[C@H](CN)S/C=C/CC#N	68
C=C[C@H](N/C=C\CC#N)SC	72
CN(C)[N@]1C[C@H]1c1cccs1	157